Electron affinities of radicals, calculated (gas phase, 298.15 K, from a machine-learned potential, ±3 kJ/mol)

| radical | anion | electron affinity (kJ/mol) |
| --- | --- | --- |
| CS(=O)(=O)[C](Cc1ccccc1)c1ccccc1 | CS(=O)(=O)[C-](Cc1ccccc1)c1ccccc1 | 224.9 |
| [CH2]S(=O)(=O)C(Cc1ccccc1)c1ccccc1 | [CH2-]S(=O)(=O)C(Cc1ccccc1)c1ccccc1 | 235.3 |